Reaction energies (calculated, isolated molecules, 298.15 K, ±3 kJ/mol)

| reaction | reaction enthalpy (kJ/mol) | ΔG (kJ/mol) |
| --- | --- | --- |
| C=Cc1cc(O)[nH]n1 + ClCl = C=Cc1n[nH]c(O)c1Cl + Cl | -111 | -108 |
| C=Cc1cc(O)[nH]n1 + [H][H] = CCc1cc(O)[nH]n1 | -116 | -81 |
| C=Cc1cc(O)[nH]n1 + C = C=C + Cc1cc(O)[nH]n1 | 29 | 24 |
| C=Cc1cc(O)[nH]n1 + O[N+](=O)[O-] = C=Cc1n[nH]c(O)c1[N+](=O)[O-] + O | -140 | -131 |
| CCc1cc(F)[nH]n1 + ClCl = CC(Cl)c1cc(F)[nH]n1 + Cl | -125 | -121 |
| CCc1cc(F)[nH]n1 + O[N+](=O)[O-] = CCc1n[nH]c(F)c1[N+](=O)[O-] + O | -106 | -98 |
| CCc1cc(F)[nH]n1 + ClCl = CCc1n[nH]c(F)c1Cl + Cl | -105 | -103 |
| CCc1cc(N)n[nH]1 + ClCl = Nc1cc(CCCl)[nH]n1 + Cl | -121 | -117 |
| CCc1cc(N)n[nH]1 + ClCl = CC(Cl)c1cc(N)n[nH]1 + Cl | -125 | -121 |
| CCc1cc(N)n[nH]1 + C = CC + Cc1cc(N)n[nH]1 | 9 | 4 |
| CCc1cc(N)n[nH]1 + ClCl = CCc1[nH]nc(N)c1Cl + Cl | -118 | -116 |
| CCc1cc(O)[nH]n1 + C = CC + Cc1cc(O)[nH]n1 | 10 | 6 |
| CCc1cc(O)[nH]n1 + ClCl = Oc1cc(CCCl)n[nH]1 + Cl | -121 | -118 |
| CCc1cc(O)[nH]n1 + ClCl = CCc1n[nH]c(O)c1Cl + Cl | -116 | -114 |
| CCc1cc(O)[nH]n1 + O[N+](=O)[O-] = CCc1n[nH]c(O)c1[N+](=O)[O-] + O | -152 | -141 |
| CCc1cc(O)n[nH]1 + ClCl = CC(Cl)c1cc(O)n[nH]1 + Cl | -125 | -120 |
| CCc1cc(O)n[nH]1 + ClCl = CCc1[nH]nc(O)c1Cl + Cl | -109 | -107 |
| CCc1cc(O)n[nH]1 + ClCl = Oc1cc(CCCl)[nH]n1 + Cl | -121 | -117 |
| CCc1cc(O)n[nH]1 + O[N+](=O)[O-] = CCc1[nH]nc(O)c1[N+](=O)[O-] + O | -134 | -124 |